Calculated positions (Å), relaxed molecules. Atoms in no particular order

Positions:
H1 0.730 -0.316 -1.227
C2 0.798 0.542 0.756
H3 -2.798 -0.425 -1.630
H4 -2.440 -1.972 0.141
C5 -2.158 0.287 -1.127
C6 -1.735 -1.350 0.689
C7 2.725 -0.244 -0.583
H8 -2.099 -1.230 1.711
H9 4.800 -1.145 -0.454
C10 3.827 -0.725 -0.507
C11 -0.668 0.976 0.726
C12 -1.562 -0.013 0.030
C13 1.387 0.314 -0.629
H14 -0.747 1.947 0.239
H15 -2.018 1.253 -1.593
H16 0.904 -0.399 1.301
H17 -1.000 1.102 1.760
H18 -0.787 -1.889 0.752
H19 1.402 1.283 1.279
Br20 1.439 2.003 -1.637

SMILES: C#C[C@H](Br)CCC(=C)C


Positions:
C1 0.759 2.438 -1.797
C2 -1.538 -1.330 1.779
H3 -2.128 -2.102 1.280
C4 2.673 0.454 -2.155
H5 -1.439 1.735 -2.915
C6 -1.481 -0.029 -0.363
H7 1.107 -0.928 -1.689
C8 -2.214 -3.161 4.696
H9 -2.262 -0.620 2.188
H10 -2.552 -0.179 -0.344
C11 1.375 0.110 -1.817
H12 2.343 3.832 -2.227
O13 0.508 -0.538 0.850
C14 2.062 2.796 -2.120
C15 -1.000 0.752 -1.350
C16 -0.687 -1.931 2.889
C17 3.006 1.796 -2.299
C18 0.407 1.097 -1.636
C19 -0.703 -0.612 0.737
Cl20 4.629 2.227 -2.713
C21 -1.510 -2.609 3.889
H22 0.029 -2.632 2.463
H23 -2.823 -3.650 5.415
H24 0.019 3.212 -1.642
H25 3.427 -0.306 -2.302
H26 -0.099 -1.148 3.365
O27 -1.909 1.325 -2.183

SMILES: C#CCCC(=O)/C=C(/O)c1ccc(Cl)cc1